**Electron affinities of radicals (computed, gas phase, 298.15 K, from a machine-learned potential, ±0.6 kcal/mol)**

| radical | anion | electron affinity (kcal/mol) |
| --- | --- | --- |
| CC(OC(F)(F)F)C1CCCC1C[N]c1ccccc1 | CC(OC(F)(F)F)C1CCCC1C[N-]c1ccccc1 | 45.4 |
| COC[C](F)C(=O)NCC(C)C | COC[C-](F)C(=O)NCC(C)C | 39.8 |
| COCC(F)C(=O)[N]CC(C)C | COCC(F)C(=O)[N-]CC(C)C | 69.6 |
| [O]Cc1c[nH]c(-c2ccccc2)n1 | [O-]Cc1c[nH]c(-c2ccccc2)n1 | 46.0 |
| OCC1=C[N]C(c2ccccc2)=N1 | OCc1c[n-]c(-c2ccccc2)n1 | 64.1 |